Computed reaction enthalpies from bond strengths (gas phase, 298.15 K, bond dissociation enthalpies in kcal/mol, ±0.5 kcal/mol):

CC(=O)Cc1cc(N)on1 + N -> CN + Nc1cc(CC=O)no1
Broken: C-C in CC(=O)Cc1cc(N)on1 85.6, N-H in N 107.2
Formed: C-N in CN 84.2, C-H in Nc1cc(CC=O)no1 89.8
ΔH = 192.8 - 174.0 = 18.8 kcal/mol